**Geometry, calculated (isolated molecules, Å, at the energy minimum)**

CC(C)(C)C(=O)N1[C@@H](O)[C@H](C#N)[C@@H](S)C[C@H]2CCC[C@@H]21, C15H24N2O2S:

44
CC(C)(C)C(=O)N1[C@@H](O)[C@H](C#N)[C@@H](S)C[C@H]2CCC[C@@H]21
H -1.032 -3.534 -1.769
C 0.406 -1.497 0.663
C 1.291 1.138 1.917
H 1.157 2.988 -1.064
H 3.392 3.065 2.085
C 1.632 1.624 3.258
O -0.340 -0.258 3.110
H -1.027 2.375 0.324
H 0.974 -0.942 -2.078
H -2.923 -0.559 -0.645
H 0.270 -1.009 3.063
H 2.013 0.363 1.655
C 0.355 -2.426 -0.566
H 0.271 -4.220 0.662
H -1.500 3.274 -1.860
H 2.303 -1.756 -1.248
H -1.761 -2.869 -0.311
C -0.117 0.473 1.954
C 1.434 2.327 0.939
C -1.056 -2.661 -1.117
C 1.299 -1.890 -1.651
H 0.880 3.173 1.351
O 1.109 -1.827 1.620
H -1.442 -1.833 -1.704
H -0.878 1.826 -2.642
S 3.177 2.832 0.784
H 1.470 1.263 -0.951
N 1.922 2.076 4.282
C 0.925 2.091 -0.486
C 0.900 -3.784 -0.113
H -0.584 -0.119 -1.294
C -2.466 0.403 -0.428
H -0.881 1.246 1.949
H 1.355 -2.615 -2.463
H 0.913 -4.457 -0.970
C -2.731 1.465 -1.525
H -2.843 0.735 0.541
C -0.572 1.828 -0.508
N -0.296 -0.325 0.732
C -1.380 2.199 -1.746
H 1.906 -3.695 0.285
H -3.079 1.001 -2.446
H -3.503 2.163 -1.209
C -0.942 0.349 -0.382

Rotational constants (GHz): 0.386, 0.267, 0.218

CC(C)(C)C(=O)N1[C@@H](O)[C@H](C#N)[C@H](S)C[C@@H]2CCC[C@@H]21, C15H24N2O2S:

44
CC(C)(C)C(=O)N1[C@@H](O)[C@H](C#N)[C@H](S)C[C@@H]2CCC[C@@H]21
S -0.894 -2.460 -3.370
C -0.907 0.156 -2.335
C 0.912 -1.014 1.060
C -0.337 -1.254 -2.133
H 0.506 -3.132 2.707
H -0.919 4.211 -0.614
H 0.092 -2.207 4.160
C 0.640 -2.182 3.218
H 1.542 -2.193 -1.605
C -1.066 3.191 -0.268
H -1.450 2.605 -2.310
C 0.112 -1.018 2.376
H -1.508 -2.212 1.570
O 3.000 -0.204 -0.712
C -1.775 2.312 -1.309
N 2.271 -0.764 -4.337
H 0.923 2.589 -0.845
H -0.130 0.163 4.156
H -1.888 -0.491 1.581
H -0.191 0.763 -2.898
H -2.858 2.421 -1.281
H 3.072 -1.003 -0.172
C 1.827 -1.000 -3.295
H -0.316 -1.874 -4.428
C -0.255 1.005 0.086
H 1.546 0.838 -1.567
C 0.348 0.267 3.182
C 0.240 2.448 -0.007
O 1.726 -1.914 0.850
H -1.798 0.092 -2.960
H 1.415 0.416 3.346
C -1.323 0.858 -1.037
N 0.775 -0.025 0.128
H -1.651 3.236 0.653
H -2.151 0.272 -0.629
C -1.379 -1.282 2.125
H -0.732 -1.671 -1.205
C 1.198 -1.236 -1.993
H 1.700 -2.065 3.431
H -1.882 -1.397 3.085
C 1.655 -0.106 -1.041
H -0.798 0.940 1.019
H 0.756 2.758 0.901
H -0.047 1.166 2.716

Rotational constants (GHz): 0.394, 0.267, 0.225

CC(C)(C)C(=O)N1CN[C@@H]2CCCN[C@@H]2[C@@H]1C(=O)NC1(Cl)CCC1, C17H29ClN4O2:

53
CC(C)(C)C(=O)N1CN[C@@H]2CCCN[C@@H]2[C@@H]1C(=O)NC1(Cl)CCC1
C -1.875 -0.052 0.242
H 3.185 2.093 -1.044
C 2.047 -4.696 0.191
C -3.326 -0.897 2.011
N 0.247 -2.420 0.414
H 0.915 4.345 -3.057
H -4.171 -0.949 1.319
H 0.767 -5.382 1.836
H 1.544 1.672 -4.457
C -3.182 1.562 1.713
H -0.615 -0.769 -1.373
H -0.380 1.036 2.026
H 2.695 -5.563 0.280
H 1.257 1.914 0.803
H -0.728 -2.641 0.255
H -3.421 -1.728 2.709
H -2.501 0.463 3.449
H 2.124 3.417 -0.554
N -0.713 1.761 1.400
C 0.834 1.075 -1.932
C 2.227 2.071 -3.712
H 1.909 -4.447 -0.858
O 1.509 -0.589 0.895
H -0.151 3.704 -1.810
N -2.101 -1.100 1.239
H -0.252 3.082 -3.457
H 2.672 2.992 -4.091
C 2.420 -3.450 1.029
Cl 0.490 -2.860 3.043
H 2.949 -3.721 1.939
H -2.645 -0.188 -0.523
H 3.017 1.338 -3.559
C 0.434 3.438 -2.688
C 0.526 -1.077 0.373
H -4.083 1.580 1.093
C -0.481 -0.242 -0.431
H -3.099 2.535 2.196
C -3.328 0.441 2.733
N 0.115 1.040 -0.758
C 0.701 -4.755 0.951
O 0.887 0.079 -2.643
C 2.553 2.904 -1.409
H -2.115 2.056 -0.059
H 0.115 2.997 -0.024
H -1.328 -1.136 1.898
H -4.248 0.569 3.304
C 0.921 -3.284 1.325
H -0.208 -4.982 0.399
C 1.504 2.380 -2.400
H 2.907 -2.611 0.546
H 3.193 3.618 -1.928
C 0.266 1.994 0.366
C -1.982 1.380 0.790

Rotational constants (GHz): 0.285, 0.179, 0.126

CC(C)(C)C(=O)N1CN[C@@H]2CCCN[C@H]2[C@@H]1C(=O)NC1(Cl)CCC1, C17H29ClN4O2:

53
CC(C)(C)C(=O)N1CN[C@@H]2CCCN[C@H]2[C@@H]1C(=O)NC1(Cl)CCC1
C -0.849 1.691 -0.515
H 1.423 -0.172 0.865
H -0.790 1.377 -1.557
H -3.240 2.346 2.797
H -0.497 -5.254 0.467
C 1.684 1.143 -0.796
Cl 1.889 -4.384 -0.742
N 0.307 -2.291 -0.254
H -4.444 0.567 1.331
H -1.485 2.295 2.926
C -3.483 0.264 0.915
C 0.258 -3.583 -0.832
C 3.937 1.803 -1.379
H -3.521 -0.810 0.729
H -2.039 -5.222 -2.065
C -0.324 -3.762 -2.244
C -2.702 -0.164 3.221
H -0.316 3.360 0.494
C -1.023 0.046 1.421
H 1.358 1.193 -1.844
H 3.673 1.906 -2.442
H -1.948 0.019 3.983
C -2.374 0.583 1.926
C 1.421 2.493 -0.139
H -2.752 -1.237 3.054
C 0.840 -1.227 -0.905
H 1.667 2.376 0.925
H -3.362 0.764 -0.042
C -1.015 -5.051 -1.743
N -0.445 0.540 0.291
C 3.776 3.149 -0.695
H -2.260 2.730 1.399
H 1.998 3.729 -1.770
H 4.114 3.061 0.339
C 2.313 3.571 -0.736
H 4.970 1.462 -1.325
H 3.235 -0.088 -1.144
H -1.041 -2.966 -2.437
C -0.811 -4.548 -0.295
C -2.326 2.079 2.266
H -0.417 -5.935 -1.947
H 0.387 -3.821 -3.060
H -3.668 0.182 3.590
O 1.243 -1.272 -2.054
H 2.154 4.512 -0.206
H 0.106 -2.170 0.733
H 4.399 3.897 -1.187
N 3.100 0.814 -0.703
O -0.475 -0.876 2.027
N -0.000 2.844 -0.316
H -1.874 1.958 -0.314
C 0.898 0.056 -0.064
H -1.670 -3.974 0.054

Rotational constants (GHz): 0.257, 0.180, 0.119

CC(C)(C)[C@@H](C(=O)N[C@@H]1CCNN1)C(F)(F)OC(F)(F)F, C11H18F5N3O2:

39
CC(C)(C)[C@@H](C(=O)N[C@@H]1CCNN1)C(F)(F)OC(F)(F)F
C 2.227 0.545 -1.036
H 0.895 3.656 -0.352
H 3.175 0.930 -1.411
F -4.641 0.895 -0.197
F -3.555 1.696 1.470
H -1.771 -3.785 1.410
C 1.550 2.798 -0.215
H 1.602 -2.022 1.304
C 0.879 -4.006 1.823
F -1.231 2.719 0.551
H 1.958 -0.326 -1.638
H -0.520 0.403 -1.632
C -0.208 1.002 -0.773
H 0.882 1.319 -3.271
H 2.135 2.488 -2.858
F -1.534 2.803 -1.575
H 0.935 -2.101 2.931
H -1.234 -1.751 2.083
O -2.517 1.167 -0.427
H 1.515 2.496 0.829
H -1.010 -1.444 -0.591
O 0.284 0.468 1.533
C -1.368 1.959 -0.540
N -0.017 -4.358 0.717
H 0.438 2.945 -2.740
C -0.555 -2.149 1.328
C -3.640 1.686 0.148
C 0.828 -2.480 1.918
N -0.468 -1.204 0.223
C 1.163 1.642 -1.137
C 1.141 2.130 -2.588
N -1.084 -3.401 0.776
F -3.905 2.917 -0.259
H 2.566 3.112 -0.457
H 0.489 -4.467 2.731
H 2.376 0.225 -0.006
H 0.458 -4.190 -0.162
C -0.115 0.082 0.448
H 1.876 -4.399 1.639

Rotational constants (GHz): 0.388, 0.224, 0.163